## Bond dissociation enthalpies (calculated, gas phase, 298.15 K, machine-learned potential, ±3 kJ/mol)

### CC(=O)COC(=O)c1ccccc1

bond: radicals formed | bond dissociation enthalpy (kJ/mol)
C-H: CC(=O)COC(=O)c1[c]cccc1 + [H] (hydrogen atom) | 475.5
C-H: CC(=O)COC(=O)c1c[c]ccc1 + [H] (hydrogen atom) | 472.6
C-H: CC(=O)COC(=O)c1cc[c]cc1 + [H] (hydrogen atom) | 471.8
C-C: CC(=O)CO[C]=O + [c]1ccccc1 (phenyl radical) | 455.9
C-O: CC(=O)C[O] + O=[C]c1ccccc1 | 415.2
C-H: [CH2]C(=O)COC(=O)c1ccccc1 + [H] (hydrogen atom) | 403.1
C-H: CC(=O)[CH]OC(=O)c1ccccc1 + [H] (hydrogen atom) | 372.9
C-C: [CH3] (methyl radical) + O=[C]COC(=O)c1ccccc1 | 357.4
C-O: [CH2]C(C)=O + [O]C(=O)c1ccccc1 | 342.1
C-C: C[C]=O (acetyl radical) + [CH2]OC(=O)c1ccccc1 | 339.8

### CC(=O)NCOC(=O)c1cccc(C#N)c1

C-C: CC(=O)NCOC(=O)c1c[c]ccc1 + [C]#N | 555.8
C-H: CC(=O)NCOC(=O)c1[c]c(C#N)ccc1 + [H] (hydrogen atom) | 485.4
C-H: CC(=O)NCOC(=O)c1cc[c]c(C#N)c1 + [H] (hydrogen atom) | 480.0
C-H: CC(=O)NCOC(=O)c1[c]ccc(C#N)c1 + [H] (hydrogen atom) | 479.3
C-H: CC(=O)NCOC(=O)c1c[c]cc(C#N)c1 + [H] (hydrogen atom) | 475.9
N-H: CC(=O)[N]COC(=O)c1cccc(C#N)c1 + [H] (hydrogen atom) | 463.7
C-C: CC(=O)NCO[C]=O + N#Cc1c[c]ccc1 | 452.3
C-O: CC(=O)NC[O] + N#Cc1cccc([C]=O)c1 | 428.1
C-N: CC([NH])=O + [CH2]OC(=O)c1cccc(C#N)c1 | 414.5
C-N: C[C]=O (acetyl radical) + N#Cc1cccc(C(=O)OC[NH])c1 | 413.1
C-H: CC(=O)N[CH]OC(=O)c1cccc(C#N)c1 + [H] (hydrogen atom) | 412.0
C-H: [CH2]C(=O)NCOC(=O)c1cccc(C#N)c1 + [H] (hydrogen atom) | 411.6
C-C: [CH3] (methyl radical) + N#Cc1cccc(C(=O)OCN[C]=O)c1 | 375.1
C-O: [CH2]NC(C)=O + N#Cc1cccc(C([O])=O)c1 | 368.5

### CC(=O)NCOC(=O)c1cccc(C(=O)O)c1

C-H: CC(=O)NCOC(=O)c1[c]c(C(=O)O)ccc1 + [H] (hydrogen atom) | 484.0
C-H: CC(=O)NCOC(=O)c1[c]ccc(C(=O)O)c1 + [H] (hydrogen atom) | 481.0
C-H: CC(=O)NCOC(=O)c1cc[c]c(C(=O)O)c1 + [H] (hydrogen atom) | 477.1
C-H: CC(=O)NCOC(=O)c1c[c]cc(C(=O)O)c1 + [H] (hydrogen atom) | 473.6
N-H: CC(=O)[N]COC(=O)c1cccc(C(=O)O)c1 + [H] (hydrogen atom) | 462.2
O-H: CC(=O)NCOC(=O)c1cccc(C([O])=O)c1 + [H] (hydrogen atom) | 458.5
C-O: CC(=O)NCOC(=O)c1cccc([C]=O)c1 + [OH] (hydroxyl radical) | 458.3
C-C: CC(=O)NCO[C]=O + O=C(O)c1c[c]ccc1 | 452.1
C-C: CC(=O)NCOC(=O)c1c[c]ccc1 + O=[C]O | 444.8
C-O: CC(=O)NC[O] + O=[C]c1cccc(C(=O)O)c1 | 425.1
C-N: CC([NH])=O + [CH2]OC(=O)c1cccc(C(=O)O)c1 | 413.1
C-N: C[C]=O (acetyl radical) + [NH]COC(=O)c1cccc(C(=O)O)c1 | 412.2
C-H: [CH2]C(=O)NCOC(=O)c1cccc(C(=O)O)c1 + [H] (hydrogen atom) | 411.4
C-H: CC(=O)N[CH]OC(=O)c1cccc(C(=O)O)c1 + [H] (hydrogen atom) | 410.8
C-C: [CH3] (methyl radical) + O=[C]NCOC(=O)c1cccc(C(=O)O)c1 | 373.0
C-O: [CH2]NC(C)=O + [O]C(=O)c1cccc(C(=O)O)c1 | 364.3

### CC(=O)NCOC(=O)c1cccc(C(N)=O)c1

C-H: CC(=O)NCOC(=O)c1[c]ccc(C(N)=O)c1 + [H] (hydrogen atom) | 478.2
C-H: CC(=O)NCOC(=O)c1c[c]cc(C(N)=O)c1 + [H] (hydrogen atom) | 473.8
C-H: CC(=O)NCOC(=O)c1[c]c(C(N)=O)ccc1 + [H] (hydrogen atom) | 467.8
C-H: CC(=O)NCOC(=O)c1cc[c]c(C(N)=O)c1 + [H] (hydrogen atom) | 467.8
N-H: CC(=O)NCOC(=O)c1cccc(C([NH])=O)c1 + [H] (hydrogen atom) | 464.5
N-H: CC(=O)[N]COC(=O)c1cccc(C(N)=O)c1 + [H] (hydrogen atom) | 463.3
C-C: CC(=O)NCO[C]=O + NC(=O)c1c[c]ccc1 | 455.0
C-O: CC(=O)NC[O] + NC(=O)c1cccc([C]=O)c1 | 426.3
C-C: CC(=O)NCOC(=O)c1c[c]ccc1 + N[C]=O | 421.6
C-N: CC([NH])=O + [CH2]OC(=O)c1cccc(C(N)=O)c1 | 415.4
C-N: CC(=O)NCOC(=O)c1cccc([C]=O)c1 + [NH2] (amino radical) | 413.3
C-N: C[C]=O (acetyl radical) + [NH]COC(=O)c1cccc(C(N)=O)c1 | 412.8
C-H: [CH2]C(=O)NCOC(=O)c1cccc(C(N)=O)c1 + [H] (hydrogen atom) | 411.6
C-H: CC(=O)N[CH]OC(=O)c1cccc(C(N)=O)c1 + [H] (hydrogen atom) | 411.3
C-C: [CH3] (methyl radical) + NC(=O)c1cccc(C(=O)OCN[C]=O)c1 | 373.9
C-O: [CH2]NC(C)=O + NC(=O)c1cccc(C([O])=O)c1 | 365.5

### CC(=O)NCOC(=O)c1cccc(C)c1

C-H: CC(=O)NCOC(=O)c1[c]ccc(C)c1 + [H] (hydrogen atom) | 478.2
C-H: CC(=O)NCOC(=O)c1[c]c(C)ccc1 + [H] (hydrogen atom) | 476.3
C-H: CC(=O)NCOC(=O)c1c[c]cc(C)c1 + [H] (hydrogen atom) | 472.2
C-H: CC(=O)NCOC(=O)c1cc[c]c(C)c1 + [H] (hydrogen atom) | 471.2
N-H: CC(=O)[N]COC(=O)c1cccc(C)c1 + [H] (hydrogen atom) | 463.5
C-C: CC(=O)NCO[C]=O + Cc1c[c]ccc1 | 454.3
C-C: CC(=O)NCOC(=O)c1c[c]ccc1 + [CH3] (methyl radical) | 433.8
C-O: CC(=O)NC[O] + Cc1cccc([C]=O)c1 | 424.6
C-H: CC(=O)N[CH]OC(=O)c1cccc(C)c1 + [H] (hydrogen atom) | 415.8
C-N: CC([NH])=O + [CH2]OC(=O)c1cccc(C)c1 | 414.3
C-N: C[C]=O (acetyl radical) + Cc1cccc(C(=O)OC[NH])c1 | 413.7
C-H: [CH2]C(=O)NCOC(=O)c1cccc(C)c1 + [H] (hydrogen atom) | 411.6
C-H: [CH2]c1cccc(C(=O)OCNC(C)=O)c1 + [H] (hydrogen atom) | 376.6
C-C: [CH3] (methyl radical) + Cc1cccc(C(=O)OCN[C]=O)c1 | 373.2
C-O: [CH2]NC(C)=O + Cc1cccc(C([O])=O)c1 | 362.6

### CC(=O)NCOC(=O)c1cccc(C2CC2)c1

C-H: CC(=O)NCOC(=O)c1[c]ccc(C2CC2)c1 + [H] (hydrogen atom) | 481.6
C-H: CC(=O)NCOC(=O)c1[c]c(C2CC2)ccc1 + [H] (hydrogen atom) | 474.1
C-C: CC(=O)NCOC(=O)c1c[c]ccc1 + [CH]1CC1 | 473.9
C-H: CC(=O)NCOC(=O)c1c[c]cc(C2CC2)c1 + [H] (hydrogen atom) | 472.2
C-H: CC(=O)NCOC(=O)c1cc[c]c(C2CC2)c1 + [H] (hydrogen atom) | 470.1
N-H: CC(=O)[N]COC(=O)c1cccc(C2CC2)c1 + [H] (hydrogen atom) | 468.1
C-C: CC(=O)NCO[C]=O + [c]1cccc(C2CC2)c1 | 455.1
C-H: CC(=O)NCOC(=O)c1cccc(C2[CH]C2)c1 + [H] (hydrogen atom) | 454.0
C-O: CC(=O)NC[O] + O=[C]c1cccc(C2CC2)c1 | 424.7
C-H: CC(=O)N[CH]OC(=O)c1cccc(C2CC2)c1 + [H] (hydrogen atom) | 414.8
C-N: CC([NH])=O + [CH2]OC(=O)c1cccc(C2CC2)c1 | 414.0
C-N: C[C]=O (acetyl radical) + [NH]COC(=O)c1cccc(C2CC2)c1 | 411.9
C-H: [CH2]C(=O)NCOC(=O)c1cccc(C2CC2)c1 + [H] (hydrogen atom) | 411.6
C-H: CC(=O)NCOC(=O)c1cccc([C]2CC2)c1 + [H] (hydrogen atom) | 410.5
C-C: [CH3] (methyl radical) + O=[C]NCOC(=O)c1cccc(C2CC2)c1 | 373.3
C-O: [CH2]NC(C)=O + [O]C(=O)c1cccc(C2CC2)c1 | 362.5

### CC(=O)NCOC(=O)c1cccc(Cl)c1

C-H: CC(=O)NCOC(=O)c1[c]c(Cl)ccc1 + [H] (hydrogen atom) | 484.8
C-H: CC(=O)NCOC(=O)c1[c]ccc(Cl)c1 + [H] (hydrogen atom) | 480.2
C-H: CC(=O)NCOC(=O)c1cc[c]c(Cl)c1 + [H] (hydrogen atom) | 479.5
C-H: CC(=O)NCOC(=O)c1c[c]cc(Cl)c1 + [H] (hydrogen atom) | 474.0
N-H: CC(=O)[N]COC(=O)c1cccc(Cl)c1 + [H] (hydrogen atom) | 463.7
C-C: CC(=O)NCO[C]=O + Clc1c[c]ccc1 | 452.1
C-O: CC(=O)NC[O] + O=[C]c1cccc(Cl)c1 | 426.2
C-H: CC(=O)N[CH]OC(=O)c1cccc(Cl)c1 + [H] (hydrogen atom) | 416.9
C-N: CC([NH])=O + [CH2]OC(=O)c1cccc(Cl)c1 | 414.6
C-N: C[C]=O (acetyl radical) + [NH]COC(=O)c1cccc(Cl)c1 | 413.4
C-H: [CH2]C(=O)NCOC(=O)c1cccc(Cl)c1 + [H] (hydrogen atom) | 411.5
C-Cl: CC(=O)NCOC(=O)c1c[c]ccc1 + [Cl] (chlorine atom) | 404.1
C-C: [CH3] (methyl radical) + O=[C]NCOC(=O)c1cccc(Cl)c1 | 374.2
C-O: [CH2]NC(C)=O + [O]C(=O)c1cccc(Cl)c1 | 365.7

### CC(=O)NCOC(=O)c1cccc(F)c1

C-F: CC(=O)NCOC(=O)c1c[c]ccc1 + [F] (fluorine atom) | 528.4
C-H: CC(=O)NCOC(=O)c1[c]c(F)ccc1 + [H] (hydrogen atom) | 488.4
C-H: CC(=O)NCOC(=O)c1cc[c]c(F)c1 + [H] (hydrogen atom) | 482.6
C-H: CC(=O)NCOC(=O)c1[c]ccc(F)c1 + [H] (hydrogen atom) | 481.1
C-H: CC(=O)NCOC(=O)c1c[c]cc(F)c1 + [H] (hydrogen atom) | 474.4
N-H: CC(=O)[N]COC(=O)c1cccc(F)c1 + [H] (hydrogen atom) | 463.9
C-C: CC(=O)NCO[C]=O + Fc1c[c]ccc1 | 452.6
C-O: CC(=O)NC[O] + O=[C]c1cccc(F)c1 | 426.2
C-H: CC(=O)N[CH]OC(=O)c1cccc(F)c1 + [H] (hydrogen atom) | 416.1
C-N: CC([NH])=O + [CH2]OC(=O)c1cccc(F)c1 | 414.5
C-N: C[C]=O (acetyl radical) + [NH]COC(=O)c1cccc(F)c1 | 412.6
C-H: [CH2]C(=O)NCOC(=O)c1cccc(F)c1 + [H] (hydrogen atom) | 411.6
C-C: [CH3] (methyl radical) + O=[C]NCOC(=O)c1cccc(F)c1 | 374.1
C-O: [CH2]NC(C)=O + [O]C(=O)c1cccc(F)c1 | 365.6